## Conformers (calculated, isolated molecules, atoms numbered as in the SMILES, hydrogens last, machine-learned potential, ±0.4 kJ/mol)

### CC#CCC[C@@H](Br)[C@H]1CO1

conformer: shape | energy above the lowest (kJ/mol)
1: C3-C4-C5-C6 59°; C4-C5-C6-Br7 65°; C5-C6-C8-C9 93° | 0.00
2: C3-C4-C5-C6 58°; C4-C5-C6-Br7 68°; C5-C6-C8-C9 -26° | 0.12
3: C3-C4-C5-C6 58°; C4-C5-C6-Br7 68°; C5-C6-C8-C9 -27° | 0.15
4: C3-C4-C5-C6 -58°; C4-C5-C6-Br7 176°; C5-C6-C8-C9 95° | 0.57
5: C3-C4-C5-C6 177°; C4-C5-C6-Br7 70°; C5-C6-C8-C9 -23° | 3.38

### CC#CCC[C@@H](Br)COC

1: C3-C4-C5-C6 178°; C4-C5-C6-Br7 67°; C5-C6-C8-O9 65°; C6-C8-O9-C10 180° | 0.00
2: C3-C4-C5-C6 58°; C4-C5-C6-Br7 66°; C5-C6-C8-O9 -53°; C6-C8-O9-C10 -176° | 0.41
3: C3-C4-C5-C6 -55°; C4-C5-C6-Br7 -180°; C5-C6-C8-O9 -49°; C6-C8-O9-C10 -176° | 1.04
4: C3-C4-C5-C6 176°; C4-C5-C6-Br7 -68°; C5-C6-C8-O9 55°; C6-C8-O9-C10 180° | 1.66
5: C3-C4-C5-C6 -80°; C4-C5-C6-Br7 -64°; C5-C6-C8-O9 62°; C6-C8-O9-C10 -173° | 2.33

### CC#CCC[C@@H](Br)N(C)C

1: C3-C4-C5-C6 60°; C4-C5-C6-Br7 70°; C5-C6-N8-C9 -53° | 0.00
2: C3-C4-C5-C6 59°; C4-C5-C6-Br7 70°; C5-C6-N8-C9 -53° | 0.04
3: C3-C4-C5-C6 -60°; C4-C5-C6-Br7 176°; C5-C6-N8-C9 -55° | 0.49
4: C3-C4-C5-C6 -176°; C4-C5-C6-Br7 178°; C5-C6-N8-C9 -55° | 2.59
5: C3-C4-C5-C6 175°; C4-C5-C6-Br7 69°; C5-C6-N8-C9 -53° | 3.59

### CC#CCC[C@@H](Br)OC

1: C3-C4-C5-C6 -60°; C4-C5-C6-Br7 175°; C5-C6-O8-C9 168° | 0.00
2: C3-C4-C5-C6 -179°; C4-C5-C6-Br7 -67°; C5-C6-O8-C9 169° | 3.64
3: C3-C4-C5-C6 -177°; C4-C5-C6-Br7 175°; C5-C6-O8-C9 170° | 4.41
4: C3-C4-C5-C6 173°; C4-C5-C6-Br7 62°; C5-C6-O8-C9 169° | 5.36
5: C3-C4-C5-C6 59°; C4-C5-C6-Br7 69°; C5-C6-O8-C9 -52° | 9.51

### CC#CCC[C@@H](Br)[N+](=O)[O-]

1: C3-C4-C5-C6 -59°; C4-C5-C6-Br7 178°; C5-C6-N8-O9 138° | 0.00
2: C3-C4-C5-C6 58°; C4-C5-C6-Br7 68°; C5-C6-N8-O9 135° | 0.88
3: C3-C4-C5-C6 -177°; C4-C5-C6-Br7 -180°; C5-C6-N8-O9 128° | 4.96
4: C3-C4-C5-C6 56°; C4-C5-C6-Br7 163°; C5-C6-N8-O9 138° | 5.28
5: C3-C4-C5-C6 57°; C4-C5-C6-Br7 163°; C5-C6-N8-O9 138° | 5.51

### CC#CCC[C@@H](Br)c1ccc(C(F)(F)F)cc1

1: C3-C4-C5-C6 -57°; C4-C5-C6-Br7 177°; C5-C6-C8-C9 113°; C10-C11-C12-F13 -141° | 0.00
2: C3-C4-C5-C6 58°; C4-C5-C6-Br7 63°; C5-C6-C8-C9 117°; C10-C11-C12-F13 -15° | 1.22
3: C3-C4-C5-C6 71°; C4-C5-C6-Br7 169°; C5-C6-C8-C9 120°; C10-C11-C12-F13 151° | 4.08
4: C3-C4-C5-C6 177°; C4-C5-C6-Br7 64°; C5-C6-C8-C9 119°; C10-C11-C12-F13 101° | 5.75
5: C3-C4-C5-C6 -178°; C4-C5-C6-Br7 177°; C5-C6-C8-C9 126°; C10-C11-C12-F13 98° | 5.76